Bond lengths and angles (calculated, isolated molecules, atoms numbered as in the SMILES, hydrogens last):

CCO[C@@H]1CC[C@](O)(C(=O)O)[C@H](CN)C1:

bond: length (Å)
C1-C2: 1.509
C2-O3: 1.414
O3-C4: 1.417
C4-C5: 1.516
C5-C6: 1.524
C6-C7: 1.538
C7-O8: 1.415
C7-C9: 1.525
C9=O10: 1.207
C9-O11: 1.338
C7-C12: 1.541
C12-C13: 1.523
C13-N14: 1.462
C12-C15: 1.527
C15-C4: 1.524
C1-H16: 1.089
C1-H17: 1.088
C1-H18: 1.088
C2-H19: 1.095
C2-H20: 1.097
C4-H21: 1.101
C5-H22: 1.090
C5-H23: 1.089
C6-H24: 1.091
C6-H25: 1.092
O8-H26: 0.966
O11-H27: 0.966
C12-H28: 1.096
C13-H29: 1.096
C13-H30: 1.089
N14-H31: 1.011
N14-H32: 1.010
C15-H33: 1.093
C15-H34: 1.091

angle: value (degrees)
C1-C2-O3: 108.1
C2-O3-C4: 113.8
O3-C4-C5: 107.3
O3-C4-C15: 112.2
C5-C4-C15: 110.3
C4-C5-C6: 111.3
C5-C6-C7: 115.4
C6-C7-O8: 107.8
C6-C7-C9: 110.5
C6-C7-C12: 109.8
O8-C7-C9: 106.5
O8-C7-C12: 107.6
C9-C7-C12: 114.3
C7-C9-O10: 122.3

CC(C)c1cccc(CCCc2ccccc2)c1:

bond: length (Å)
C1-C2: 1.528
C2-C3: 1.528
C2-C4: 1.512
C4:C5: 1.392
C5:C6: 1.393
C6:C7: 1.387
C7:C8: 1.397
C8-C9: 1.507
C9-C10: 1.531
C10-C11: 1.531
C11-C12: 1.506
C12:C13: 1.394
C13:C14: 1.392
C14:C15: 1.390
C15:C16: 1.392
C16:C17: 1.389
C8:C18: 1.391
C18:C4: 1.398
C17:C12: 1.397
C1-H19: 1.090
C1-H20: 1.091
C1-H21: 1.090
C2-H22: 1.093
C3-H23: 1.091
C3-H24: 1.089
C3-H25: 1.090
C5-H26: 1.083
C6-H27: 1.081
C7-H28: 1.083
C9-H29: 1.091
C9-H30: 1.092
C10-H31: 1.092
C10-H32: 1.092
C11-H33: 1.091
C11-H34: 1.092
C13-H35: 1.082
C14-H36: 1.082
C15-H37: 1.081
C16-H38: 1.081
C17-H39: 1.083
C18-H40: 1.084

angle: value (degrees)
C1-C2-C3: 110.6
C1-C2-C4: 111.7
C3-C2-C4: 111.1
C2-C4-C5: 120.9
C2-C4-C18: 120.7
C5-C4-C18: 118.4
C4-C5-C6: 120.5
C5-C6-C7: 120.2
C6-C7-C8: 120.4
C7-C8-C9: 120.7
C7-C8-C18: 118.5
C9-C8-C18: 120.7
C8-C9-C10: 113.2
C9-C10-C11: 113.6

NC(=O)CON=O:

bond: length (Å)
N1-C2: 1.351
C2=O3: 1.214
C2-C4: 1.518
C4-O5: 1.426
O5-N6: 1.442
N6=O7: 1.165
N1-H8: 1.003
N1-H9: 1.002
C4-H10: 1.087
C4-H11: 1.089

angle: value (degrees)
N1-C2-O3: 124.5
N1-C2-C4: 115.8
O3-C2-C4: 119.6
C2-C4-O5: 113.1
C4-O5-N6: 109.4
O5-N6-O7: 110.7